# Reaction thermochemistry, calculated (isolated molecules, 298.15 K, machine-learned potential, ±3 kJ/mol)

| reaction | type | reaction enthalpy (kJ/mol) | ΔG (kJ/mol) | log10 K |
| --- | --- | --- | --- | --- |
| C#Cc1cc(C=O)cc(Cc2ccccc2)c1 + C -> C#Cc1cc(C)cc(C=O)c1 + Cc1ccccc1 | exchange of groups with methane | 10.9 | -6.0 | 1.0 |
| C#Cc1cc(C=O)cc(Cc2ccccc2)c1 + ClCl -> C#Cc1cc(C=O)cc(Cc2ccc(Cl)cc2)c1 + Cl | chlorination of the aromatic ring | -122.3 | -119.1 | 20.9 |
| C#Cc1cc(C=O)cc(Cc2ccccc2)c1 + NO -> C#Cc1cc(C=NO)cc(Cc2ccccc2)c1 + O | oxime formation | -52.8 | -47.5 | 8.3 |
| C#Cc1cc(C=O)cc(Cc2ccccc2)c1 + C#N -> C#Cc1cc(Cc2ccccc2)cc(C(O)C#N)c1 | addition of hydrogen cyanide to the carbonyl group | -33.6 | 12.7 | -2.2 |
| C1NC2CCSCC2O1 + ClCl -> ClC1NC2CCSCC2O1 + Cl | chlorination of a saturated carbon | -143.8 | -141.8 | 24.8 |
| C1NC2CCSCC2O1 + ClCl -> ClC12CCSCC1OCN2 + Cl | chlorination of a saturated carbon | -139.4 | -136.1 | 23.8 |
| C1NC2CCSCC2O1 + OO -> O=S1CCC2NCOC2C1 + O | oxidation of the sulfur atom with hydrogen peroxide | -212.7 | -207.0 | 36.3 |
| CC(Cc1ccccc1)N=O + ClCl -> CC(Cc1ccc(Cl)cc1)N=O + Cl | chlorination of the aromatic ring | -122.2 | -120.0 | 21.0 |
| CC(Cc1ccccc1)N=O + ClCl -> O=NC(CCl)Cc1ccccc1 + Cl | chlorination of a saturated carbon | -114.8 | -109.7 | 19.2 |
| CC(Cc1ccccc1)N=O + ClCl -> CC(Cc1ccccc1Cl)N=O + Cl | chlorination of the aromatic ring | -126.1 | -122.4 | 21.4 |
| CC(Cc1ccccc1)N=O + O[N+](=O)[O-] -> CC(Cc1ccccc1[N+](=O)[O-])N=O + O | nitration of the aromatic ring with nitric acid | -117.8 | -109.8 | 19.2 |
| CC(C)(C)COC(=O)NCS + ClCl -> CC(C)(C)COC(=O)NC(S)Cl + Cl | chlorination of a saturated carbon | -112.8 | -111.2 | 19.5 |
| CC(C)(C)COC(=O)NCS + ClCl -> CC(C)(CCl)COC(=O)NCS + Cl | chlorination of a saturated carbon | -117.0 | -114.7 | 20.1 |
| CC(C)(C)COC(=O)NCS + C -> CC(C)(C)C + COC(=O)NCS | exchange of groups with methane | 22.2 | 17.0 | -3.0 |
| CC(C)(C)COC(=O)NCS + O -> CC(C)(C)CO + O=C(O)NCS | hydrolysis of the C(=O)-O bond | 18.5 | 10.6 | -1.8 |
| NCNC1C(Cl)C1CO + ClCl -> NCNC1(Cl)C(Cl)C1CO + Cl | chlorination of a saturated carbon | -121.8 | -123.2 | 21.6 |
| NCNC1C(Cl)C1CO + [H][H] -> NCNC(CCl)CCO | opening of the three-membered ring with hydrogen | -147.4 | -115.8 | 20.3 |
| NCNC1C(Cl)C1CO -> NCNC1=CC1CO + Cl | loss of hydrogen chloride | 140.9 | 93.1 | -16.3 |
| NCNC1C(Cl)C1CO -> NCNC1C(Cl)C1C=O + [H][H] | loss of hydrogen from the alcohol | 73.4 | 34.4 | -6.0 |
| CC(=O)COC(=O)NCC=O + O -> CC(=O)COC(=O)O + NCC=O | hydrolysis of the C(=O)-N bond | 37.6 | 30.1 | -5.3 |
| CC(=O)COC(=O)NCC=O + C#N -> CC(O)(C#N)COC(=O)NCC=O | addition of hydrogen cyanide to the carbonyl group | -53.6 | -2.4 | 0.4 |
| CC(=O)COC(=O)NCC=O + O -> CC(=O)COC(=O)NCC(O)O | hydration of the carbonyl group | -34.2 | 14.6 | -2.6 |
| CC(=O)COC(=O)NCC=O + OO -> CC(=O)COC(=O)NCC(=O)O + O | oxidation of the C(=O)-H group with hydrogen peroxide | -367.2 | -362.1 | 63.4 |